# Enthalpies of homolysis (computed, isolated molecules, 298.15 K, some bonds left out, from a machine-learned potential, ±0.03 eV)

## C#CCNS(=O)(=O)c1nc(NC(C)=O)cc(C)c1C=NO

| bond | radicals formed | enthalpy of homolysis (eV) |
| --- | --- | --- |
| C-H | [C]#CCNS(=O)(=O)c1nc(NC(C)=O)cc(C)c1C=NO + [H] (hydrogen atom) | 5.733 |
| C-C | [C]#C + [CH2]NS(=O)(=O)c1nc(NC(C)=O)cc(C)c1C=NO | 5.189 |
| C-H | C#CCNS(=O)(=O)c1nc(NC(C)=O)[c]c(C)c1C=NO + [H] (hydrogen atom) | 4.963 |
| C-N | C#CCNS(=O)(=O)c1n[c]cc(C)c1C=NO + CC([NH])=O | 4.893 |
| C-C | C#CCNS(=O)(=O)c1[c]c(C)cc(NC(C)=O)n1 + [CH]=NO | 4.843 |
| N-H | C#CC[N]S(=O)(=O)c1nc(NC(C)=O)cc(C)c1C=NO + [H] (hydrogen atom) | 4.643 |
| C-C | C#CCNS(=O)(=O)c1nc(NC(C)=O)c[c]c1C=NO + [CH3] (methyl radical) | 4.511 |
| C-H | C#CCNS(=O)(=O)c1nc(NC(C)=O)cc(C)c1[C]=NO + [H] (hydrogen atom) | 4.370 |
| C-H | C#CCNS(=O)(=O)c1nc(NC([CH2])=O)cc(C)c1C=NO + [H] (hydrogen atom) | 4.271 |
| C-H | C#CCNS(=O)(=O)c1nc(NC(C)=O)cc([CH2])c1C=NO + [H] (hydrogen atom) | 3.997 |
| C-C | C#CCNS(=O)(=O)c1nc(N[C]=O)cc(C)c1C=NO + [CH3] (methyl radical) | 3.874 |
| C-N | C#CCNS(=O)(=O)c1nc([NH])cc(C)c1C=NO + C[C]=O (acetyl radical) | 3.757 |
| C-H | C#C[CH]NS(=O)(=O)c1nc(NC(C)=O)cc(C)c1C=NO + [H] (hydrogen atom) | 3.717 |
| O-H | C#CCNS(=O)(=O)c1nc(NC(C)=O)cc(C)c1C=N[O] + [H] (hydrogen atom) | 3.639 |
| C-N | C#C[CH2] + CC(=O)Nc1cc(C)c(C=NO)c(S([NH])(=O)=O)n1 | 3.358 |
| C-S | C#CCN[S](=O)=O + CC(=O)Nc1cc(C)c(C=NO)[c]n1 | 3.314 |
| N-S | C#CC[NH] + CC(=O)Nc1cc(C)c(C=NO)c([S](=O)=O)n1 | 3.309 |
| N-O | C#CCNS(=O)(=O)c1nc(NC(C)=O)cc(C)c1C=[N] + [OH] (hydroxyl radical) | 2.663 |

## C#CCOC(=O)C1SCC2C(CCN2B(O)O)S1

| bond | radicals formed | enthalpy of homolysis (eV) |
| --- | --- | --- |
| B-O | C#CCOC(=O)C1SCC2C(CCN2[B]O)S1 + [OH] (hydroxyl radical) | 6.208 |
| C-H | [C]#CCOC(=O)C1SCC2C(CCN2B(O)O)S1 + [H] (hydrogen atom) | 5.828 |
| C-C | [C]#C + [CH2]OC(=O)C1SCC2C(CCN2B(O)O)S1 | 5.326 |
| B-N | C#CCOC(=O)C1SCC2[N]CCC2S1 + O[B]O | 5.001 |
| O-H | C#CCOC(=O)C1SCC2C(CCN2B([O])O)S1 + [H] (hydrogen atom) | 4.878 |
| C-O | C#CC[O] + O=[C]C1SCC2C(CCN2B(O)O)S1 | 4.296 |
| C-H | C#CCOC(=O)C1SCC2C([CH]CN2B(O)O)S1 + [H] (hydrogen atom) | 4.296 |
| C-H | C#CCOC(=O)C1S[CH]C2C(CCN2B(O)O)S1 + [H] (hydrogen atom) | 4.153 |
| C-H | C#CCOC(=O)C1SCC2[C](CCN2B(O)O)S1 + [H] (hydrogen atom) | 4.040 |
| C-H | C#CCOC(=O)C1SCC2C(C[CH]N2B(O)O)S1 + [H] (hydrogen atom) | 4.008 |
| C-H | C#C[CH]OC(=O)C1SCC2C(CCN2B(O)O)S1 + [H] (hydrogen atom) | 3.830 |
| C-H | C#CCOC(=O)C1SC[C]2C(CCN2B(O)O)S1 + [H] (hydrogen atom) | 3.697 |
| C-H | C#CCOC(=O)[C]1SCC2C(CCN2B(O)O)S1 + [H] (hydrogen atom) | 3.478 |
| C-C | C#CCO[C]=O + OB(O)N1CCC2S[CH]SCC21 | 3.441 |

## C#CCOC1(OC)CCc2cc(C(F)(F)F)c(N)cc2S1

| bond | radicals formed | enthalpy of homolysis (eV) |
| --- | --- | --- |
| C-H | [C]#CCOC1(OC)CCc2cc(C(F)(F)F)c(N)cc2S1 + [H] (hydrogen atom) | 5.782 |
| C-F | C#CCOC1(OC)CCc2cc([C](F)F)c(N)cc2S1 + [F] (fluorine atom) | 5.206 |
| C-C | [C]#C + [CH2]OC1(OC)CCc2cc(C(F)(F)F)c(N)cc2S1 | 5.174 |
| C-H | C#CCOC1(OC)CCc2cc(C(F)(F)F)c(N)[c]c2S1 + [H] (hydrogen atom) | 4.944 |
| C-H | C#CCOC1(OC)CCc2[c]c(C(F)(F)F)c(N)cc2S1 + [H] (hydrogen atom) | 4.908 |
| C-C | C#CCOC1(OC)CCc2c[c]c(N)cc2S1 + F[C](F)F | 4.860 |
| C-N | C#CCOC1(OC)CCc2cc(C(F)(F)F)[c]cc2S1 + [NH2] (amino radical) | 4.584 |
| C-H | C#CCOC1(OC)[CH]Cc2cc(C(F)(F)F)c(N)cc2S1 + [H] (hydrogen atom) | 4.280 |
| C-H | C#CCOC1(O[CH2])CCc2cc(C(F)(F)F)c(N)cc2S1 + [H] (hydrogen atom) | 4.211 |
| N-H | C#CCOC1(OC)CCc2cc(C(F)(F)F)c([NH])cc2S1 + [H] (hydrogen atom) | 4.022 |
| C-H | C#C[CH]OC1(OC)CCc2cc(C(F)(F)F)c(N)cc2S1 + [H] (hydrogen atom) | 3.703 |
| C-H | C#CCOC1(OC)C[CH]c2cc(C(F)(F)F)c(N)cc2S1 + [H] (hydrogen atom) | 3.700 |
| C-O | C#CCO[C]1CCc2cc(C(F)(F)F)c(N)cc2S1 + C[O] (methoxy radical) | 3.700 |
| C-O | C#CC[O] + CO[C]1CCc2cc(C(F)(F)F)c(N)cc2S1 | 3.696 |

## C#CCOC1CCCC1B(O)O

| bond | radicals formed | enthalpy of homolysis (eV) |
| --- | --- | --- |
| B-O | C#CCOC1CCCC1[B]O + [OH] (hydroxyl radical) | 6.543 |
| C-H | [C]#CCOC1CCCC1B(O)O + [H] (hydrogen atom) | 5.778 |
| C-C | [C]#C + [CH2]OC1CCCC1B(O)O | 5.159 |
| O-H | C#CCOC1CCCC1B([O])O + [H] (hydrogen atom) | 4.874 |
| C-B | C#CCOC1[CH]CCC1 + O[B]O | 4.346 |
| C-H | C#CCOC1[CH]CCC1B(O)O + [H] (hydrogen atom) | 4.211 |
| C-H | C#CCOC1C[CH]CC1B(O)O + [H] (hydrogen atom) | 4.192 |
| C-H | C#CCOC1CC[CH]C1B(O)O + [H] (hydrogen atom) | 4.161 |
| C-H | C#CCO[C]1CCCC1B(O)O + [H] (hydrogen atom) | 4.121 |
| C-H | C#CCOC1CCC[C]1B(O)O + [H] (hydrogen atom) | 3.965 |
| C-O | C#CC[O] + OB(O)C1[CH]CCC1 | 3.690 |
| C-H | C#C[CH]OC1CCCC1B(O)O + [H] (hydrogen atom) | 3.632 |
| C-O | C#C[CH2] + [O]C1CCCC1B(O)O | 2.983 |

## C#CCOCC(C)(C)c1c(CN)nnc2cnncc12

| bond | radicals formed | enthalpy of homolysis (eV) |
| --- | --- | --- |
| C-H | [C]#CCOCC(C)(C)c1c(CN)nnc2cnncc12 + [H] (hydrogen atom) | 5.781 |
| C-C | [C]#C + [CH2]OCC(C)(C)c1c(CN)nnc2cnncc12 | 5.182 |
| C-H | C#CCOCC(C)(C)c1c(CN)nnc2[c]nncc12 + [H] (hydrogen atom) | 4.739 |
| C-H | C#CCOCC(C)(C)c1c(CN)nnc2cnn[c]c12 + [H] (hydrogen atom) | 4.415 |
| N-H | C#CCOCC(C)(C)c1c(C[NH])nnc2cnncc12 + [H] (hydrogen atom) | 4.282 |
| C-H | C#CCOCC([CH2])(C)c1c(CN)nnc2cnncc12 + [H] (hydrogen atom) | 4.260 |
| C-H | C#CCO[CH]C(C)(C)c1c(CN)nnc2cnncc12 + [H] (hydrogen atom) | 4.040 |
| C-C | C#CCOC[C](C)C + NCc1[c]c2cnncc2nn1 | 3.888 |
| C-O | C#CC[O] + [CH2]C(C)(C)c1c(CN)nnc2cnncc12 | 3.738 |
| C-C | C#CCOCC(C)(C)c1[c]nnc2cnncc12 + [CH2]N | 3.666 |
| C-H | C#C[CH]OCC(C)(C)c1c(CN)nnc2cnncc12 + [H] (hydrogen atom) | 3.629 |
| C-N | C#CCOCC(C)(C)c1c([CH2])nnc2cnncc12 + [NH2] (amino radical) | 3.292 |
| C-H | C#CCOCC(C)(C)c1c([CH]N)nnc2cnncc12 + [H] (hydrogen atom) | 3.280 |
| C-C | C#CCOC[C](C)c1c(CN)nnc2cnncc12 + [CH3] (methyl radical) | 3.145 |
| C-O | C#C[CH2] + CC(C)(C[O])c1c(CN)nnc2cnncc12 | 3.069 |
| C-C | C#CCO[CH2] + C[C](C)c1c(CN)nnc2cnncc12 | 2.983 |

## C#CCOc1ccc(COc2c(O)cccc2CN)cc1

| bond | radicals formed | enthalpy of homolysis (eV) |
| --- | --- | --- |
| C-H | [C]#CCOc1ccc(COc2c(O)cccc2CN)cc1 + [H] (hydrogen atom) | 5.781 |
| C-C | [C]#C + [CH2]Oc1ccc(COc2c(O)cccc2CN)cc1 | 5.201 |
| C-H | C#CCOc1ccc(COc2c(O)[c]ccc2CN)cc1 + [H] (hydrogen atom) | 4.974 |
| C-H | C#CCOc1ccc(COc2c(CN)[c]ccc2O)cc1 + [H] (hydrogen atom) | 4.910 |
| C-H | C#CCOc1c[c]c(COc2c(O)cccc2CN)cc1 + [H] (hydrogen atom) | 4.906 |
| C-H | C#CCOc1[c]cc(COc2c(O)cccc2CN)cc1 + [H] (hydrogen atom) | 4.893 |
| C-H | C#CCOc1ccc(COc2c(O)c[c]cc2CN)cc1 + [H] (hydrogen atom) | 4.891 |
| C-O | C#CCOc1ccc(COc2[c]cccc2CN)cc1 + [OH] (hydroxyl radical) | 4.818 |
| C-O | C#CCOc1ccc(C[O])cc1 + NCc1[c]c(O)ccc1 | 4.496 |
| C-O | C#CC[O] + NCc1cccc(O)c1OCc1cc[c]cc1 | 4.459 |
| C-C | C#CCOc1cc[c]cc1 + [CH2]Oc1c(O)cccc1CN | 4.459 |
| N-H | C#CCOc1ccc(COc2c(O)cccc2C[NH])cc1 + [H] (hydrogen atom) | 4.376 |
| C-C | C#CCOc1ccc(COc2[c]cccc2O)cc1 + [CH2]N | 4.127 |
| C-H | C#C[CH]Oc1ccc(COc2c(O)cccc2CN)cc1 + [H] (hydrogen atom) | 3.767 |
| O-H | C#CCOc1ccc(COc2c([O])cccc2CN)cc1 + [H] (hydrogen atom) | 3.759 |
| C-H | C#CCOc1ccc([CH]Oc2c(O)cccc2CN)cc1 + [H] (hydrogen atom) | 3.746 |
| C-H | C#CCOc1ccc(COc2c(O)cccc2[CH]N)cc1 + [H] (hydrogen atom) | 3.495 |
| C-N | C#CCOc1ccc(COc2c([CH2])cccc2O)cc1 + [NH2] (amino radical) | 3.171 |
| C-O | C#C[CH2] + NCc1cccc(O)c1OCc1ccc([O])cc1 | 2.327 |
| C-O | C#CCOc1ccc([CH2])cc1 + NCc1cccc(O)c1[O] | 1.914 |